Bond strengths (computed, gas phase, 298.15 K, ±0.6 kcal/mol):

**c1ccc(C2CCC(c3ccccc3)C2)cc1**

bond: radicals formed | bond dissociation enthalpy (kcal/mol)
- C-C: [c]1ccccc1 + [CH]1CCC(c2ccccc2)C1 | 99.1
- C-H: [c]1ccc(C2CCC(c3ccccc3)C2)cc1 + [H] | 112.9
- C-H: [c]1cccc(C2CCC(c3ccccc3)C2)c1 + [H] | 112.4
- C-H: [c]1ccccc1C1CCC(c2ccccc2)C1 + [H] | 111.8
- C-H: c1ccc([C]2CCC(c3ccccc3)C2)cc1 + [H] | 82.9
- C-H: [CH]1CC(c2ccccc2)CC1c1ccccc1 + [H] | 96.1
- C-H: [CH]1C(c2ccccc2)CCC1c1ccccc1 + [H] | 96.0

**CC(=O)OCC(=O)NCC(F)(F)F**

- C-C: [CH3] + O=[C]OCC(=O)NCC(F)(F)F | 95.4
- C-O: C[C]=O + [O]CC(=O)NCC(F)(F)F | 98.1
- C-O: CC([O])=O + [CH2]C(=O)NCC(F)(F)F | 84.3
- C-C: [CH2]OC(C)=O + O=[C]NCC(F)(F)F | 87.5
- C-N: CC(=O)OC[C]=O + [NH]CC(F)(F)F | 98.6
- C-N: CC(=O)OCC([NH])=O + [CH2]C(F)(F)F | 98.1
- C-C: [CH2]NC(=O)COC(C)=O + F[C](F)F | 92.4
- C-F: CC(=O)OCC(=O)NC[C](F)F + [F] | 127.7
- C-H: [CH2]C(=O)OCC(=O)NCC(F)(F)F + [H] | 98.6
- C-H: CC(=O)O[CH]C(=O)NCC(F)(F)F + [H] | 92.6
- N-H: CC(=O)OCC(=O)[N]CC(F)(F)F + [H] | 109.3
- C-H: CC(=O)OCC(=O)N[CH]C(F)(F)F + [H] | 94.9

**CS(=O)(=O)c1cc(C(F)(F)F)cc(C=O)n1**

- C-S: [CH3] + O=Cc1cc(C(F)(F)F)cc([S](=O)=O)n1 | 73.7
- C-S: C[S](=O)=O + O=Cc1cc(C(F)(F)F)c[c]n1 | 75.4
- C-C: CS(=O)(=O)c1c[c]cc(C=O)n1 + F[C](F)F | 106.8
- C-F: CS(=O)(=O)c1cc([C](F)F)cc(C=O)n1 + [F] | 116.3
- C-C: CS(=O)(=O)c1cc(C(F)(F)F)c[c]n1 + [CH]=O | 93.9
- C-H: [CH2]S(=O)(=O)c1cc(C(F)(F)F)cc(C=O)n1 + [H] | 104.9
- C-H: CS(=O)(=O)c1[c]c(C(F)(F)F)cc(C=O)n1 + [H] | 117.8
- C-H: CS(=O)(=O)c1cc(C(F)(F)F)[c]c(C=O)n1 + [H] | 117.4
- C-H: CS(=O)(=O)c1cc(C(F)(F)F)cc([C]=O)n1 + [H] | 93.9